**Conformers of NS(=O)(=O)COC(=O)[C@@H]1CCC[C@@H]2OCNC[C@@H]21 (calculated, gas phase, atoms numbered as in the SMILES, hydrogens last, ±0.1 kcal/mol)**

conformer	shape	ΔE (kcal/mol)
1	H19-N1-S2-O3 49°; N1-S2-C5-O6 -61°; S2-C5-O6-C7 92°; C5-O6-C7-O8 -1°; O6-C7-C9-C10 -167°; hydrogen bond N1-H···O14 1.92 Å; hydrogen bond N16-H···O4 2.23 Å	0.00
2	H19-N1-S2-O3 35°; N1-S2-C5-O6 -99°; S2-C5-O6-C7 72°; C5-O6-C7-O8 3°; O6-C7-C9-C10 -153°; C7 on C9 equatorial; O14 on C13 equatorial; C17 on C18 axial; C12 on C13 axial; C9 on C18 equatorial; hydrogen bond N1-H···O8 2.15 Å	1.53
3	H19-N1-S2-O3 -1°; N1-S2-C5-O6 66°; S2-C5-O6-C7 107°; C5-O6-C7-O8 11°; O6-C7-C9-C10 -156°; C7 on C9 equatorial; O14 on C13 equatorial; C17 on C18 axial; C12 on C13 axial; C9 on C18 equatorial	2.37
4	H19-N1-S2-O3 52°; N1-S2-C5-O6 -59°; S2-C5-O6-C7 94°; C5-O6-C7-O8 -2°; O6-C7-C9-C10 -141°; hydrogen bond N1-H···N16 1.94 Å	3.95